Vibrations, computed (isolated molecules, harmonic)

OCC[C@H]1CCC[C@H](C(F)(F)F)C1, C9H15F3O:

Harmonic vibrations (cm^-1): 28, 54, 91, 113, 164, 168, 219, 259, 277, 288, 315, 377, 390, 397, 462, 477, 530, 565, 574, 601, 704, 767, 813, 846, 872, 899, 915, 927, 948, 1002, 1030, 1050, 1081, 1086, 1106, 1124, 1135, 1159, 1176, 1189, 1211, 1237, 1257, 1288, 1295, 1311, 1321, 1327, 1342, 1357, 1379, 1385, 1387, 1400, 1420, 1430, 1457, 1486, 1490, 1495, 1502, 1514, 1539, 3008, 3022, 3030, 3034, 3037, 3041, 3048, 3054, 3068, 3072, 3083, 3087, 3099, 3103, 3858
Zero-point energy: 149.6 kcal/mol
Entropy at 298.15 K (vibrations below 60 cm^-1 counted as 60): 466.1 J/(mol K)
Rotational constants (GHz): 1.104, 0.514, 0.406

OCC[C@H]1CCC[C@@H](C(F)(F)F)C1, C9H15F3O:

Harmonic vibrations (cm^-1): 39, 54, 86, 113, 137, 171, 226, 244, 266, 284, 305, 328, 400, 418, 437, 465, 498, 548, 569, 588, 697, 783, 816, 849, 885, 892, 918, 948, 962, 982, 1043, 1070, 1094, 1098, 1108, 1133, 1136, 1155, 1172, 1210, 1212, 1245, 1266, 1284, 1293, 1303, 1318, 1322, 1350, 1354, 1371, 1386, 1387, 1406, 1413, 1430, 1456, 1478, 1488, 1495, 1498, 1513, 1534, 3003, 3010, 3020, 3021, 3025, 3035, 3037, 3047, 3047, 3073, 3082, 3083, 3087, 3100, 3860
Zero-point energy: 149.3 kcal/mol
Entropy at 298.15 K (vibrations below 60 cm^-1 counted as 60): 470.5 J/(mol K)
Rotational constants (GHz): 1.554, 0.379, 0.341

OCC[C@H]1CCC[C@H](C(F)F)[C@H]2CNC[C@@H]12, C12H21F2NO:

Harmonic vibrations (cm^-1): 28, 55, 76, 96, 114, 137, 158, 161, 175, 210, 244, 272, 279, 315, 357, 365, 373, 395, 458, 480, 543, 549, 599, 616, 698, 734, 750, 822, 836, 839, 864, 884, 916, 935, 959, 968, 975, 1016, 1024, 1043, 1049, 1071, 1082, 1094, 1104, 1111, 1129, 1146, 1162, 1174, 1188, 1202, 1218, 1228, 1242, 1246, 1261, 1277, 1293, 1318, 1327, 1330, 1340, 1353, 1367, 1378, 1384, 1391, 1394, 1400, 1403, 1413, 1423, 1423, 1431, 1438, 1450, 1486, 1492, 1500, 1505, 1526, 1526, 1536, 2984, 3005, 3015, 3018, 3019, 3021, 3026, 3032, 3036, 3042, 3045, 3053, 3064, 3066, 3070, 3078, 3087, 3092, 3101, 3572, 3835
Zero-point energy: 206.4 kcal/mol
Entropy at 298.15 K (vibrations below 60 cm^-1 counted as 60): 522.0 J/(mol K)
Rotational constants (GHz): 0.771, 0.358, 0.295

OCC[C@H]1CCC[C@H](C(F)F)[C@@H]2CNC[C@@H]12, C12H21F2NO:

Harmonic vibrations (cm^-1): 34, 67, 84, 124, 148, 170, 192, 217, 228, 257, 288, 295, 319, 332, 352, 416, 422, 466, 476, 496, 515, 561, 613, 641, 680, 756, 804, 821, 834, 866, 906, 918, 939, 951, 969, 992, 1014, 1025, 1034, 1046, 1070, 1079, 1091, 1097, 1113, 1118, 1123, 1140, 1148, 1172, 1177, 1199, 1222, 1242, 1245, 1267, 1279, 1285, 1293, 1305, 1316, 1326, 1350, 1355, 1367, 1380, 1384, 1387, 1392, 1400, 1402, 1405, 1412, 1426, 1443, 1445, 1480, 1491, 1498, 1506, 1507, 1513, 1521, 1537, 2984, 2987, 2995, 3010, 3016, 3016, 3020, 3029, 3036, 3040, 3064, 3071, 3072, 3076, 3077, 3084, 3095, 3102, 3111, 3456, 3538
Zero-point energy: 207.4 kcal/mol
Entropy at 298.15 K (vibrations below 60 cm^-1 counted as 60): 499.6 J/(mol K)
Rotational constants (GHz): 0.783, 0.399, 0.305

OCC[C@H]1CCC[C@@H](C(F)F)[C@H]2CNC[C@H]12, C12H21F2NO:

Harmonic vibrations (cm^-1): 43, 58, 69, 89, 101, 130, 181, 199, 222, 247, 261, 289, 293, 309, 326, 362, 374, 424, 469, 486, 504, 544, 592, 638, 659, 692, 752, 810, 840, 859, 888, 911, 925, 944, 974, 992, 1002, 1018, 1027, 1049, 1072, 1085, 1088, 1095, 1106, 1121, 1132, 1149, 1155, 1165, 1182, 1191, 1202, 1215, 1253, 1259, 1264, 1276, 1285, 1300, 1318, 1326, 1339, 1350, 1354, 1359, 1377, 1383, 1388, 1391, 1401, 1403, 1416, 1426, 1439, 1444, 1455, 1480, 1486, 1502, 1507, 1514, 1537, 1537, 2936, 2969, 2995, 3012, 3018, 3026, 3027, 3030, 3048, 3050, 3062, 3067, 3070, 3072, 3076, 3081, 3098, 3101, 3121, 3535, 3861
Zero-point energy: 206.6 kcal/mol
Entropy at 298.15 K (vibrations below 60 cm^-1 counted as 60): 518.4 J/(mol K)
Rotational constants (GHz): 0.849, 0.336, 0.281

OCC[C@H]1CCC[C@@H](COc2ncsn2)C1, C11H18N2O2S:

Harmonic vibrations (cm^-1): 21, 31, 43, 55, 93, 120, 157, 173, 197, 245, 262, 283, 303, 325, 342, 406, 431, 439, 463, 504, 521, 552, 600, 617, 700, 758, 784, 817, 847, 857, 860, 868, 871, 903, 910, 945, 960, 980, 1009, 1024, 1058, 1071, 1080, 1099, 1109, 1127, 1144, 1160, 1171, 1216, 1224, 1256, 1264, 1282, 1304, 1306, 1318, 1329, 1347, 1353, 1370, 1379, 1385, 1388, 1396, 1404, 1412, 1416, 1425, 1468, 1475, 1485, 1490, 1494, 1497, 1508, 1521, 1559, 2981, 2994, 3005, 3008, 3017, 3022, 3023, 3032, 3057, 3061, 3066, 3072, 3079, 3086, 3104, 3120, 3234, 3848
Zero-point energy: 182.1 kcal/mol
Entropy at 298.15 K (vibrations below 60 cm^-1 counted as 60): 527.8 J/(mol K)
Rotational constants (GHz): 0.781, 0.222, 0.192